Conformers (computed, gas phase, atoms numbered as in the SMILES, hydrogens last, from a machine-learned potential, ±0.4 kJ/mol)

C/C=C/C=C\C=C\c1ccc([N+](=O)[O-])cc1:

conformer	shape	ΔE (kJ/mol)
1	C2-C3-C4-C5 179°; C4-C5-C6-C7 -179°; C6-C7-C8-C9 -174°; C10-C11-N12-O13 -1°	0.0
2	C2-C3-C4-C5 42°; C4-C5-C6-C7 -174°; C6-C7-C8-C9 1°; C10-C11-N12-O13 -1°	12.4
3	C2-C3-C4-C5 -175°; C4-C5-C6-C7 38°; C6-C7-C8-C9 -165°; C10-C11-N12-O13 0°	14.3
4	C2-C3-C4-C5 -45°; C4-C5-C6-C7 -42°; C6-C7-C8-C9 -15°; C10-C11-N12-O13 179°	34.6

CO[C@H]1C[C@](S)(C#N)[C@H]2OCC[C@H]3NCS[C@@H]3[C@H]2C[C@H]1Cl:

conformer	shape	ΔE (kJ/mol)
1	C1-O2-C3-C4 126°; C4-C5-S6-H28 58°	0.0
2	C1-O2-C3-C4 89°; C4-C5-S6-H28 -87°	4.2
3	C1-O2-C3-C4 85°; C4-C5-S6-H28 -166°	6.3
4	C1-O2-C3-C4 83°; C4-C5-S6-H28 60°	14.2

CO[C@H]1C[C@](S)(C#N)[C@H]2OCC[C@@H]3NCS[C@@H]3[C@@H]2C[C@H]1Cl:

conformer	shape	ΔE (kJ/mol)
1	C1-O2-C3-C4 81°; C4-C5-S6-H28 -179°	0.0
2	C1-O2-C3-C4 174°; C4-C5-S6-H28 -179°	1.7
3	C1-O2-C3-C4 -59°; C4-C5-S6-H28 -178°	13.0
4	C1-O2-C3-C4 171°; C4-C5-S6-H28 66°	16.1

N#CC[C@H]1C[C@H]1/C=C/c1ccco1:

conformer	shape	ΔE (kJ/mol)
1	C2-C3-C4-C5 -153°; C5-C6-C7-C8 -21°; C7-C8-C9-C10 180°	0.0
2	C2-C3-C4-C5 79°; C5-C6-C7-C8 -20°; C7-C8-C9-C10 179°	0.2
3	C2-C3-C4-C5 -154°; C5-C6-C7-C8 146°; C7-C8-C9-C10 180°	3.7
4	C2-C3-C4-C5 -149°; C5-C6-C7-C8 -23°; C7-C8-C9-C10 -15°	3.8

N#CC[C@H]1C[C@H]1/C=C\c1ccco1:

conformer	shape	ΔE (kJ/mol)
1	C2-C3-C4-C5 -154°; C5-C6-C7-C8 159°; C7-C8-C9-C10 -174°	0.0
2	C2-C3-C4-C5 86°; C5-C6-C7-C8 150°; C7-C8-C9-C10 -179°	0.8
3	C2-C3-C4-C5 -15°; C5-C6-C7-C8 155°; C7-C8-C9-C10 -179°	1.5
4	C2-C3-C4-C5 -153°; C5-C6-C7-C8 -59°; C7-C8-C9-C10 -14°	2.7
5	C2-C3-C4-C5 -152°; C5-C6-C7-C8 -71°; C7-C8-C9-C10 175°	4.9

N#CC[C@H]1C[C@@H]1/C=C/c1ccco1:

conformer	shape	ΔE (kJ/mol)
1	C2-C3-C4-C5 -36°; C5-C6-C7-C8 19°; C7-C8-C9-C10 -179°	0.0
2	C2-C3-C4-C5 82°; C5-C6-C7-C8 20°; C7-C8-C9-C10 -180°	1.6
3	C2-C3-C4-C5 -156°; C5-C6-C7-C8 -101°; C7-C8-C9-C10 179°	2.0
4	C2-C3-C4-C5 -34°; C5-C6-C7-C8 -151°; C7-C8-C9-C10 -178°	8.2